A distorted molecule: computed positions (Å), relaxed positions (Å), forces (kJ/mol/Å, ±0.9) and work on the way back, half of force times distance (kJ/mol); atoms in the order of the SMILES, hydrogens last

C=C(/C=C\c1ccc(N)cc1)c1ccncc1

31
positions, relaxed positions, forces, work
C 0.094 0.112 -3.839 0.067 0.108 -3.787 -0.2 -82.0 326.4 8.7
C -0.013 -0.342 -2.527 -0.040 -0.330 -2.520 -86.7 27.5 -160.0 0.8
C -1.127 -1.258 -2.160 -1.122 -1.263 -2.170 -44.4 -24.0 35.7 -0.2
C -1.734 -1.475 -0.941 -1.707 -1.487 -0.978 71.2 -50.4 -259.4 6.1
C -1.490 -0.810 0.282 -1.482 -0.788 0.290 28.6 157.2 144.1 2.4
C -1.447 -1.510 1.483 -1.442 -1.510 1.486 21.0 123.8 17.4 0.1
C -1.168 -0.842 2.678 -1.157 -0.891 2.693 -42.6 -314.6 57.7 7.9
C -0.951 0.489 2.743 -0.924 0.486 2.743 70.9 104.7 100.8 0.8
N -0.674 1.141 3.935 -0.677 1.122 3.959 -30.1 -13.8 29.3 0.5
C -1.002 1.200 1.587 -1.017 1.224 1.561 -45.9 194.3 -245.9 5.9
C -1.287 0.594 0.367 -1.294 0.595 0.358 -12.5 -93.4 16.7 -0.1
C 0.966 0.065 -1.511 0.990 0.059 -1.526 59.2 32.6 -30.3 0.8
C 1.493 -0.832 -0.587 1.502 -0.856 -0.608 -110.4 -67.7 -112.0 1.5
C 2.465 -0.458 0.267 2.469 -0.441 0.296 159.9 3.4 266.8 4.2
N 2.939 0.798 0.385 2.957 0.802 0.354 -22.3 21.8 -68.0 0.9
C 2.442 1.663 -0.508 2.470 1.672 -0.535 47.3 82.5 -12.2 1.2
C 1.503 1.343 -1.486 1.502 1.354 -1.480 -26.1 53.7 3.6 0.3
H 0.879 0.774 -4.092 0.880 0.750 -4.093 59.2 41.4 -37.9 -0.4
H -0.634 -0.168 -4.541 -0.654 -0.185 -4.538 -68.5 -29.0 -87.1 0.8
H -1.531 -1.853 -2.993 -1.489 -1.848 -3.006 27.4 30.5 34.1 0.4
H -2.435 -2.297 -0.930 -2.438 -2.289 -0.945 -16.1 -3.3 4.4 0.0
H -1.579 -2.558 1.472 -1.611 -2.579 1.466 -16.8 -90.7 13.5 1.2
H -1.131 -1.481 3.580 -1.117 -1.473 3.605 3.4 60.5 -37.5 -0.2
H -0.301 0.538 4.641 -0.272 0.526 4.661 13.1 5.3 22.3 0.4
H -0.185 2.013 3.850 -0.165 1.984 3.875 9.4 -2.0 -1.7 0.1
H -0.896 2.304 1.570 -0.871 2.296 1.589 7.1 -80.3 24.7 0.6
H -1.380 1.154 -0.551 -1.365 1.186 -0.544 7.0 26.7 9.4 0.5
H 1.099 -1.825 -0.592 1.142 -1.875 -0.589 0.0 -51.7 14.7 1.3
H 2.892 -1.150 1.049 2.870 -1.142 1.017 -59.8 55.2 -112.6 2.7
H 2.827 2.706 -0.492 2.867 2.677 -0.483 -21.7 -84.7 22.6 0.9
H 1.127 2.128 -2.149 1.128 2.117 -2.150 19.7 -33.6 20.0 0.2

Sum of the work: 50.2 kJ/mol. Energy above the relaxed shape: 50.3 kJ/mol